Calculated reaction energies (gas phase, 298.15 K, ±0.7 kcal/mol)

reaction	type	heat of reaction (kcal/mol)	ΔG (kcal/mol)
CC(=O)OC(=O)CCC(=O)C#N + [H][H] (hydrogen) → CC(=O)OC(=O)CCC(O)C#N	hydrogenation of the C=O bond	-20.1	-10.6
CC(=O)OC(=O)CCC(=O)C#N + CN (methylamine) → CN=C(C#N)CCC(=O)OC(C)=O + O (water)	imine formation with methylamine	-8.3	-6.8